Distorted molecules: calculated positions (Å) and forces (eV/Å, ±0.009); atoms in the order of the SMILES, hydrogens last

## C#C/C=C(\c1ccco1)C1CC1

Energy above the relaxed shape: 2.423 eV

22
positions, forces
C -2.786 0.501 -2.325 -12.676 10.797 -13.217
C -2.101 -0.022 -1.666 10.731 -8.877 11.905
C -1.448 -0.791 -0.634 1.794 1.704 -0.157
C -0.362 -0.388 0.123 -1.237 -2.309 0.348
C 0.113 0.940 0.129 0.336 2.404 -1.353
C -0.205 2.105 -0.625 2.381 -0.323 3.116
C 0.721 3.111 -0.126 0.172 -0.200 -0.093
C 1.552 2.470 0.797 -3.888 0.893 -3.305
O 1.191 1.208 0.954 -0.633 -1.157 -0.360
C 0.347 -1.398 1.099 -1.958 5.097 -2.219
C 1.535 -2.081 0.542 2.233 0.293 0.790
C 0.204 -2.762 0.855 2.140 -2.954 2.347
H -3.441 1.162 -3.051 1.837 -2.046 2.077
H -1.831 -1.756 -0.509 -0.318 -1.328 0.197
H -0.995 2.334 -1.267 -0.912 -0.281 -0.813
H 0.732 4.183 -0.463 0.218 -1.419 0.552
H 2.365 2.795 1.268 2.954 1.096 2.022
H 0.320 -0.970 2.070 0.431 -0.176 0.834
H 2.386 -2.123 1.308 -1.245 -0.353 -1.476
H 1.848 -1.881 -0.527 -0.637 -0.326 1.518
H -0.222 -3.177 0.038 -1.708 -0.804 -2.305
H 0.210 -3.434 1.722 -0.017 0.270 -0.407

## O=NO/C=C/Cl

Energy above the relaxed shape: 0.283 eV

8
positions, forces
O 2.541 1.617 -0.770 -1.816 -2.171 1.416
N 1.947 0.739 -0.185 1.713 1.843 -1.169
O 0.555 0.799 -0.448 -0.717 -0.442 0.094
C -0.112 -0.238 0.211 -0.520 -0.574 0.299
C -1.425 -0.512 0.003 2.688 2.578 -0.802
Cl -2.185 -1.658 0.909 -1.039 -1.331 0.825
H 0.447 -0.829 0.948 0.119 0.465 -0.517
H -1.971 0.170 -0.630 -0.427 -0.366 -0.146

## CC(=O)O[C@@H]1C=C[C@@H](CF)C=C1

Energy above the relaxed shape: 0.150 eV

23
positions, forces
C 0.605 2.039 -3.507 -0.016 0.007 0.005
C 0.646 1.978 -2.010 0.006 -0.001 -0.013
O 1.295 2.703 -1.299 0.009 0.016 0.011
O -0.139 0.987 -1.549 -0.016 -0.011 -0.010
C -0.169 0.825 -0.103 0.023 -0.013 -0.002
C 1.054 0.094 0.348 -0.082 0.045 -0.026
C 1.006 -1.068 0.998 -3.078 1.603 -0.999
C -0.266 -1.767 1.364 -0.090 0.064 -0.036
C -0.327 -1.941 2.874 0.014 0.014 0.004
F -1.420 -2.725 3.214 -0.002 -0.006 -0.002
C -1.482 -1.055 0.858 -0.016 -0.052 0.029
C -1.438 0.105 0.206 0.024 0.010 -0.013
H 1.034 1.125 -3.914 0.004 -0.012 -0.005
H -0.426 2.100 -3.849 0.006 0.001 0.001
H 1.172 2.897 -3.849 0.003 0.007 -0.001
H -0.175 1.830 0.321 -0.008 0.013 0.008
H 2.003 0.560 0.117 -0.010 -0.012 0.008
H 1.858 -1.508 1.274 3.242 -1.682 1.044
H -0.249 -2.778 0.941 0.004 -0.001 0.003
H -0.440 -0.977 3.370 0.002 -0.003 -0.003
H 0.568 -2.442 3.245 -0.009 -0.002 0.004
H -2.436 -1.523 1.063 0.008 0.013 -0.006
H -2.350 0.577 -0.136 -0.017 0.006 -0.002